Calculated positions (bohr), relaxed molecules. Atoms in no particular order

atom x y z
C1 -3.744 3.557 -0.346
H2 4.484 -2.366 2.451
O3 -3.533 3.719 -2.834
O4 -0.076 -4.726 -0.021
O5 0.418 0.756 -2.122
C6 -0.115 0.846 0.115
H7 4.177 -1.040 -0.671
H8 -5.329 4.611 0.392
N9 2.187 -4.373 -0.051
O10 1.286 -0.393 1.886
O11 3.806 -5.833 -0.795
H12 -2.512 2.190 3.203
C13 -2.193 2.233 1.195
H14 -2.066 2.701 -3.322
C15 3.208 -1.886 0.925

Bonds of each atom but hydrogen, with their lengths:
C1: O3 2.502, H8 2.042, C13 2.556
O3: C1 2.502, H14 1.851
O4: N9 2.291
O5: C6 2.301
C6: O5 2.301, O10 2.576, C13 2.722
N9: O4 2.291, O11 2.304, C15 2.860
O10: C6 2.576, C15 2.617
O11: N9 2.304
C13: C1 2.556, C6 2.722, H12 2.034
C15: H2 2.046, H7 2.050, N9 2.860, O10 2.617

Double bonds: C1=C13, O4=N9, O5=C6

SMILES: O=C(/C=C\O)OC[N+](=O)[O-]

Atoms in the order of the SMILES: O5, C6, C13, C1, O3, O10, C15, N9, O4, O11


atom x y z
H1 0.824 3.820 -0.699
O2 -1.965 -0.791 1.350
C3 -2.505 -3.171 -2.662
H4 -2.298 -4.885 -1.545
H5 -1.475 0.834 -2.264
H6 4.143 0.459 -0.061
H7 -4.509 -2.849 -3.001
C8 1.600 3.382 1.169
H9 1.167 -3.233 0.993
C10 0.609 -1.296 0.603
O11 -0.185 3.889 3.087
H12 -1.578 -3.441 -4.481
C13 2.558 0.674 1.249
H14 3.175 4.666 1.484
H15 3.279 0.299 3.145
H16 -1.471 2.607 2.931
C17 -1.370 -0.970 -1.297

Bonds of each atom but hydrogen, with their lengths:
O2: C10 2.727, C17 2.719
C3: H4 2.056, H7 2.058, H12 2.059, C17 2.828
C8: H1 2.070, O11 2.669, C13 2.874, H14 2.056
C10: O2 2.727, H9 2.053, C13 2.845, C17 2.763
O11: C8 2.669, H16 1.823
C13: H6 2.067, C8 2.874, C10 2.845, H15 2.063
C17: O2 2.719, C3 2.828, H5 2.050, C10 2.763

SMILES: C[C@H]1O[C@@H]1CCO

Atoms in the order of the SMILES: C3, C17, O2, C10, C13, C8, O11


atom x y z
C1 1.480 -2.000 -0.890
H2 1.559 4.724 3.366
C3 -2.785 -3.132 -2.040
C4 0.591 4.122 -0.558
O5 -4.311 -0.821 2.484
C6 -0.568 0.998 5.934
H7 2.896 7.349 -0.135
C8 -2.167 -0.441 1.739
H9 -3.161 -5.504 -5.323
C10 0.708 -4.642 -4.480
F11 0.613 -1.238 6.441
C12 0.587 3.439 2.101
Cl13 1.843 -6.368 -7.008
H14 2.784 -1.036 0.350
C15 -1.113 -1.851 -0.450
C16 -1.887 -4.519 -4.069
H17 1.826 6.654 -3.387
F18 0.730 2.823 7.169
H19 -0.460 2.958 -1.869
C20 -0.565 1.428 3.132
C21 1.837 6.151 -1.409
C22 2.405 -3.408 -2.903
H23 4.409 -3.551 -3.255
H24 -2.466 0.891 6.714
H25 -4.787 -3.024 -1.653

Bonds of each atom but hydrogen, with their lengths:
C1: H14 2.041, C15 2.634, C22 2.625
C3: C15 2.639, C16 2.617, H25 2.042
C4: C12 2.745, H19 2.044, C21 2.529
O5: C8 2.301
C6: F11 2.579, F18 2.557, C20 2.835, H24 2.055
C8: O5 2.301, C15 2.809, C20 2.828
C10: Cl13 3.265, C16 2.630, C22 2.625
F11: C6 2.579
C12: H2 2.048, C4 2.745, C20 2.537
Cl13: C10 3.265
C15: C1 2.634, C3 2.639, C8 2.809
C16: C3 2.617, H9 2.041, C10 2.630
F18: C6 2.557
C20: C6 2.835, C8 2.828, C12 2.537
C21: C4 2.529, H7 2.044, H17 2.041
C22: C1 2.625, C10 2.625, H23 2.040

Double bonds: C4=C21, O5=C8, C12=C20
Aromatic bonds: C1:C15, C1:C22, C3:C15, C3:C16, C10:C16, C10:C22

SMILES: C=C/C=C(\C(=O)c1ccc(Cl)cc1)C(F)F

Atoms in the order of the SMILES: C21, C4, C12, C20, C8, O5, C15, C1, C22, C10, Cl13, C16, C3, C6, F18, F11


atom x y z
H1 4.525 -6.360 0.858
C2 2.643 -3.158 2.989
N3 1.483 -1.224 4.153
C4 -1.613 2.091 -1.035
N5 -0.163 0.313 0.407
H6 -0.894 4.013 -0.832
O7 -0.368 -0.427 -4.605
O8 -0.974 2.295 4.121
O9 -2.845 2.960 -5.209
C10 3.638 -4.855 1.841
H11 -2.685 2.379 -6.932
H12 -3.586 2.137 -0.434
H13 1.619 -1.008 6.035
C14 -1.503 1.358 -3.775
C15 0.024 0.601 2.933
H16 0.697 -1.114 -0.515

Bonds of each atom but hydrogen, with their lengths:
C2: N3 2.538, C10 2.278
N3: C2 2.538, H13 1.899, C15 2.636
C4: N5 2.710, H6 2.062, H12 2.063, C14 2.838
N5: C4 2.710, C15 2.549, H16 1.904
O7: C14 2.272
O8: C15 2.297
O9: H11 1.825, C14 2.535
C10: H1 2.005, C2 2.278
C14: C4 2.838, O7 2.272, O9 2.535
C15: N3 2.636, N5 2.549, O8 2.297

Double bonds: O7=C14, O8=C15
Triple bond: C2#C10

SMILES: C#CNC(=O)NCC(=O)O

Atoms in the order of the SMILES: C10, C2, N3, C15, O8, N5, C4, C14, O7, O9


atom x y z
C1 -1.897 -5.801 4.745
H2 -1.673 0.987 -4.806
N3 -0.747 1.347 -1.032
H4 4.142 0.868 -2.122
O5 2.031 3.922 -3.417
H6 -3.363 -2.351 1.276
H7 -4.298 0.673 -2.745
O8 1.199 1.126 2.783
H9 1.261 -3.432 4.589
C10 -1.329 -2.416 1.605
C11 0.190 3.870 -1.517
N12 -2.812 -7.759 5.061
C13 -2.299 0.231 -3.002
C14 -0.767 -3.321 4.284
H15 -0.554 -3.749 0.236
C16 -0.171 0.176 1.185
H17 5.664 3.039 -4.181
H18 -1.498 -1.980 5.661
H19 -1.360 5.031 -2.213
H20 5.090 3.868 -0.969
C21 4.354 2.861 -2.613
H22 -2.073 -1.806 -3.065
H23 0.915 4.609 0.262

Bonds of each atom but hydrogen, with their lengths:
C1: N12 2.184, C14 2.764
N3: C11 2.735, C13 2.745, C16 2.573
O5: C11 2.646, C21 2.677
O8: C16 2.309
C10: H6 2.061, C14 2.883, H15 2.062, C16 2.870
C11: N3 2.735, O5 2.646, H19 2.058, H23 2.058
N12: C1 2.184
C13: H2 2.054, N3 2.745, H7 2.063, H22 2.050
C14: C1 2.764, H9 2.054, C10 2.883, H18 2.056
C16: N3 2.573, O8 2.309, C10 2.870
C21: H4 2.064, O5 2.677, H17 2.051, H20 2.064

Double bond: O8=C16
Triple bond: C1#N12

SMILES: COCN(C)C(=O)CCC#N

Atoms in the order of the SMILES: C21, O5, C11, N3, C13, C16, O8, C10, C14, C1, N12


atom x y z
H1 -5.993 -2.466 -1.690
H2 -7.263 1.754 1.508
H3 -1.245 -0.421 4.148
H4 0.237 2.923 1.317
H5 -2.954 -2.897 -2.967
C6 -5.292 1.598 2.083
N7 0.040 -0.835 2.794
C8 4.484 0.579 -0.481
C9 1.762 0.286 -1.310
H10 1.490 -1.675 -1.905
O11 5.047 1.323 1.612
P12 -3.342 1.122 -0.752
H13 8.333 0.092 -1.590
H14 -5.139 0.050 3.435
H15 1.762 -0.623 3.607
H16 6.175 -2.020 -3.080
C17 6.463 -0.094 -2.412
C18 -3.981 -2.242 -1.306
C19 -0.158 0.974 0.716
H20 -4.763 3.365 3.001
H21 1.493 1.454 -2.997
H22 6.293 1.149 -4.046
H23 -3.454 -3.393 0.316

Bonds of each atom but hydrogen, with their lengths:
C6: H2 2.059, P12 3.474, H14 2.061, H20 2.060
N7: H3 1.912, H15 1.916, C19 2.762
C8: C9 2.860, O11 2.292, C17 2.846
C9: C8 2.860, H10 2.067, C19 2.875, H21 2.069
O11: C8 2.292
P12: C6 3.474, C18 3.469, C19 3.509
C17: C8 2.846, H13 2.051, H16 2.059, H22 2.060
C18: H1 2.061, H5 2.060, P12 3.469, H23 2.058
C19: H4 2.077, N7 2.762, C9 2.875, P12 3.509

Double bond: C8=O11

SMILES: CC(=O)C[C@H](N)P(C)C

Atoms in the order of the SMILES: C17, C8, O11, C9, C19, N7, P12, C6, C18